Computed bond lengths and angles (isolated molecules, atoms numbered as in the SMILES, hydrogens last):

**C1CO[C@@H]2CCNCO[C@@H]2C1**

bond: length (Å)
C1-C2: 1.516
C2-O3: 1.417
O3-C4: 1.417
C4-C5: 1.524
C5-C6: 1.523
C6-N7: 1.468
N7-C8: 1.427
C8-O9: 1.426
O9-C10: 1.416
C10-C11: 1.521
C11-C1: 1.523
C10-C4: 1.530
C1-H12: 1.091
C1-H13: 1.090
C2-H14: 1.088
C2-H15: 1.099
C4-H16: 1.102
C5-H17: 1.091
C5-H18: 1.092
C6-H19: 1.091
C6-H20: 1.091
N7-H21: 1.009
C8-H22: 1.088
C8-H23: 1.093
C10-H24: 1.099
C11-H25: 1.089
C11-H26: 1.093

angle: value (degrees)
C2-C1-C11: 109.1
C1-C2-O3: 111.1
C2-O3-C4: 112.7
O3-C4-C5: 106.6
O3-C4-C10: 112.1
C5-C4-C10: 115.0
C4-C5-C6: 114.7
C5-C6-N7: 114.5
C6-N7-C8: 117.7
N7-C8-O9: 116.2
C8-O9-C10: 113.4
O9-C10-C11: 107.5
O9-C10-C4: 113.4
C11-C10-C4: 110.4

**C=Cc1c(N)nn(/C=C/c2cn[nH]n2)c1SCF**

bond: length (Å)
C1=C2: 1.340
C2-C3: 1.450
C3:C4: 1.422
C4-N5: 1.384
C4:N6: 1.323
N6:N7: 1.355
N7-C8: 1.394
C8=C9: 1.337
C9-C10: 1.450
C10:C11: 1.409
C11:N12: 1.329
N12:N13: 1.322
N13:N14: 1.323
N7:C15: 1.365
C15-S16: 1.743
S16-C17: 1.794
C17-F18: 1.379
C15:C3: 1.387
N14:C10: 1.338
C1-H19: 1.080
C1-H20: 1.079
C2-H21: 1.084
N5-H22: 1.009
N5-H23: 1.008
C8-H24: 1.079
C9-H25: 1.080
C11-H26: 1.075
N13-H27: 1.003
C17-H28: 1.088
C17-H29: 1.087

angle: value (degrees)
C1-C2-C3: 125.9
C2-C3-C4: 130.0
C2-C3-C15: 126.5
C4-C3-C15: 103.4
C3-C4-N5: 127.2
C3-C4-N6: 112.2
N5-C4-N6: 120.6
C4-N6-N7: 105.3
N6-N7-C8: 121.1
N6-N7-C15: 111.5
C8-N7-C15: 127.4
N7-C8-C9: 123.3
C8-C9-C10: 122.3
C9-C10-C11: 131.4

**O=C(Nc1csnn1)[C@@H]1C[C@@H](F)[C@@H]2CCS[C@@H]2C1**

bond: length (Å)
O1=C2: 1.217
C2-N3: 1.368
N3-C4: 1.389
C4:C5: 1.371
C5:S6: 1.687
S6:N7: 1.669
N7:N8: 1.290
C2-C9: 1.515
C9-C10: 1.537
C10-C11: 1.512
C11-F12: 1.394
C11-C13: 1.523
C13-C14: 1.524
C14-C15: 1.518
C15-S16: 1.819
S16-C17: 1.825
C17-C18: 1.522
N8:C4: 1.364
C18-C9: 1.548
C17-C13: 1.542
N3-H19: 1.006
C5-H20: 1.074
C9-H21: 1.092
C10-H22: 1.088
C10-H23: 1.091
C11-H24: 1.091
C13-H25: 1.093
C14-H26: 1.092
C14-H27: 1.090
C15-H28: 1.089
C15-H29: 1.087
C17-H30: 1.091
C18-H31: 1.093
C18-H32: 1.090

angle: value (degrees)
O1-C2-N3: 122.4
O1-C2-C9: 123.1
N3-C2-C9: 114.5
C2-N3-C4: 125.1
N3-C4-C5: 129.3
N3-C4-N8: 115.9
C5-C4-N8: 114.7
C4-C5-S6: 106.6
C5-S6-N7: 93.9
S6-N7-N8: 111.4
N7-N8-C4: 113.4
C2-C9-C10: 110.9
C2-C9-C18: 107.8
C10-C9-C18: 111.7

**CC(=O)OC1=CCC[C@@H]1S**

bond: length (Å)
C1-C2: 1.496
C2=O3: 1.200
C2-O4: 1.361
O4-C5: 1.380
C5=C6: 1.331
C6-C7: 1.502
C7-C8: 1.540
C8-C9: 1.537
C9-S10: 1.827
C9-C5: 1.501
C1-H11: 1.087
C1-H12: 1.088
C1-H13: 1.084
C6-H14: 1.079
C7-H15: 1.093
C7-H16: 1.089
C8-H17: 1.090
C8-H18: 1.087
C9-H19: 1.086
S10-H20: 1.339

angle: value (degrees)
C1-C2-O3: 126.3
C1-C2-O4: 110.2
O3-C2-O4: 123.5
C2-O4-C5: 117.3
O4-C5-C6: 123.3
O4-C5-C9: 122.7
C6-C5-C9: 113.2
C5-C6-C7: 110.6
C6-C7-C8: 103.0
C7-C8-C9: 105.7
C8-C9-S10: 115.4
C8-C9-C5: 101.6
S10-C9-C5: 111.0

**CCOc1c(N)cccc1C(F)(F)F**

bond: length (Å)
C1-C2: 1.506
C2-O3: 1.441
O3-C4: 1.370
C4:C5: 1.400
C5-N6: 1.393
C5:C7: 1.394
C7:C8: 1.388
C8:C9: 1.389
C9:C10: 1.391
C10-C11: 1.502
C11-F12: 1.336
C11-F13: 1.342
C11-F14: 1.338
C10:C4: 1.393
C1-H15: 1.089
C1-H16: 1.089
C1-H17: 1.088
C2-H18: 1.090
C2-H19: 1.092
N6-H20: 1.006
N6-H21: 1.009
C7-H22: 1.082
C8-H23: 1.080
C9-H24: 1.078

angle: value (degrees)
C1-C2-O3: 107.3
C2-O3-C4: 113.4
O3-C4-C5: 118.7
O3-C4-C10: 121.0
C5-C4-C10: 120.3
C4-C5-N6: 118.9
C4-C5-C7: 118.8
N6-C5-C7: 122.2
C5-C7-C8: 120.6
C7-C8-C9: 120.6
C8-C9-C10: 119.3
C9-C10-C11: 120.3
C9-C10-C4: 120.4
C11-C10-C4: 119.3

**CS(=O)(=O)/C=C/C=N**

bond: length (Å)
C1-S2: 1.765
S2=O3: 1.431
S2=O4: 1.432
S2-C5: 1.757
C5=C6: 1.335
C6-C7: 1.462
C7=N8: 1.276
C1-H9: 1.088
C1-H10: 1.086
C1-H11: 1.086
C5-H12: 1.083
C6-H13: 1.083
C7-H14: 1.092
N8-H15: 1.018

angle: value (degrees)
C1-S2-O3: 108.1
C1-S2-O4: 107.9
C1-S2-C5: 103.1
O3-S2-O4: 120.8
O3-S2-C5: 108.4
O4-S2-C5: 107.2
S2-C5-C6: 120.7
C5-C6-C7: 122.0
C6-C7-N8: 119.7